**Conformers (calculated, gas phase, atoms numbered as in the SMILES, hydrogens last, ±0.4 kJ/mol)**

CC(C)[C@@H]1NC[C@@H]2Cc3cncnc3[C@@H]2[C@@]1(S)CN:

conformer: shape | ΔE (kJ/mol)
- 1: C1-C2-C4-N5 35°; C15-C16-S17-H37 172°; C15-C16-C18-N19 68°; C16-C18-N19-H40 87°; C2 on C4 equatorial; C8 on C7 axial; C14 on C15 equatorial; S17 on C16 axial; C18 on C16 equatorial | 0.0
- 2: C1-C2-C4-N5 30°; C15-C16-S17-H37 87°; C15-C16-C18-N19 -73°; C16-C18-N19-H40 68°; C2 on C4 equatorial; C8 on C7 axial; C14 on C15 equatorial; S17 on C16 axial; C18 on C16 equatorial; hydrogen bond N19-H···N13 2.10 Å | 3.9
- 3: C1-C2-C4-N5 -63°; C15-C16-S17-H37 49°; C15-C16-C18-N19 -161°; C16-C18-N19-H40 64° | 11.8
- 4: C1-C2-C4-N5 168°; C15-C16-S17-H37 -57°; C15-C16-C18-N19 70°; C16-C18-N19-H40 89°; C2 on C4 equatorial; C8 on C7 axial; C14 on C15 equatorial; S17 on C16 axial; C18 on C16 equatorial | 15.8
- 5: C1-C2-C4-N5 -154°; C15-C16-S17-H37 56°; C15-C16-C18-N19 58°; C16-C18-N19-H40 -73° | 18.6

CC(C)[C@@H]1NC[C@H]2Cc3cncnc3[C@@H]2[C@@]1(S)CN:

- 1: C1-C2-C4-N5 35°; C15-C16-S17-H37 57°; C15-C16-C18-N19 -85°; C16-C18-N19-H40 51°; C2 on C4 equatorial; C8 on C7 equatorial; C14 on C15 equatorial; S17 on C16 axial; C18 on C16 equatorial; hydrogen bond N19-H···N13 2.12 Å | 0.0
- 2: C1-C2-C4-N5 -82°; C15-C16-S17-H37 69°; C15-C16-C18-N19 61°; C16-C18-N19-H40 89°; C2 on C4 equatorial; C8 on C7 equatorial; C14 on C15 equatorial; S17 on C16 axial; C18 on C16 equatorial | 0.6
- 3: C1-C2-C4-N5 172°; C15-C16-S17-H37 56°; C15-C16-C18-N19 57°; C16-C18-N19-H40 138°; C2 on C4 equatorial; C8 on C7 equatorial; C14 on C15 equatorial; S17 on C16 axial; C18 on C16 equatorial | 5.4
- 4: C1-C2-C4-N5 -67°; C15-C16-S17-H37 -85°; C15-C16-C18-N19 -161°; C16-C18-N19-H40 -43°; C2 on C4 equatorial; C8 on C7 equatorial; C14 on C15 equatorial; S17 on C16 axial; C18 on C16 equatorial | 11.9
- 5: C1-C2-C4-N5 70°; C15-C16-S17-H37 -86°; C15-C16-C18-N19 56°; C16-C18-N19-H40 103°; C2 on C4 equatorial; C8 on C7 equatorial; C14 on C15 equatorial; S17 on C16 axial; C18 on C16 equatorial | 12.1

N#Cc1ccc([C@@H]2C[C@@H]2c2ccc(F)cc2)cc1:

- 1: C5-C6-C7-C8 -161°; C8-C9-C10-C11 -138° | 0.0
- 2: C5-C6-C7-C8 141°; C8-C9-C10-C11 169° | 2.2
- 3: C5-C6-C7-C8 137°; C8-C9-C10-C11 160° | 2.2

N#Cc1ccc([C@@H]2C[C@H]2c2ccc(F)cc2)cc1:

- 1: C5-C6-C7-C8 32°; C8-C9-C10-C11 -151° | 0.0
- 2: C5-C6-C7-C8 -49°; C8-C9-C10-C11 34° | 4.9